**Electron affinities of radicals, calculated (isolated molecules, 298.15 K, machine-learned potential, ±0.5 kcal/mol)**

radical: anion, electron affinity (kcal/mol)
CSc1cocc1[NH]: CSc1cocc1[NH-], 32.8
CSc1cocc1[O]: CSc1cocc1[O-], 48.1
CSc1cocc1[S]: CSc1cocc1[S-], 54.7
Cc1cocc1C([NH])=O: Cc1cocc1C([NH-])=O, 69.0
Cc1cocc1C[O]: Cc1cocc1C[O-], 48.0